Reaction thermochemistry, calculated (gas phase, 298.15 K, ±4 kJ/mol)

reaction: heat of reaction (kJ/mol); Gibbs energy of reaction (kJ/mol); log10 K
- N#CCC(O)C=CC(O)c1ccc(N)cc1 -> N#CCC(=O)C=CC(O)c1ccc(N)cc1 + [H][H] (hydrogen): 62; 23; -4.0